**Bond lengths and angles of CC(=O)N[C@H]1C[C@H]1/C=C/c1ccc(C#N)cc1, computed (isolated molecules, atoms numbered as in the SMILES, hydrogens last)**

| bond | length (Å) |
| --- | --- |
| C1-C2 | 1.507 |
| C2=O3 | 1.216 |
| C2-N4 | 1.370 |
| N4-C5 | 1.424 |
| C5-C6 | 1.492 |
| C6-C7 | 1.511 |
| C7-C8 | 1.468 |
| C8=C9 | 1.340 |
| C9-C10 | 1.466 |
| C10:C11 | 1.401 |
| C11:C12 | 1.384 |
| C12:C13 | 1.398 |
| C13-C14 | 1.433 |
| C14#N15 | 1.158 |
| C13:C16 | 1.395 |
| C16:C17 | 1.386 |
| C7-C5 | 1.522 |
| C17:C10 | 1.398 |

| angle | value (degrees) |
| --- | --- |
| C1-C2-O3 | 123.0 |
| C1-C2-N4 | 116.1 |
| O3-C2-N4 | 120.9 |
| C2-N4-C5 | 125.7 |
| N4-C5-C6 | 117.3 |
| N4-C5-C7 | 119.5 |
| C6-C5-C7 | 60.2 |
| C5-C6-C7 | 60.9 |
| C6-C7-C8 | 119.4 |
| C6-C7-C5 | 58.9 |
| C8-C7-C5 | 119.6 |
| C7-C8-C9 | 123.7 |
| C8-C9-C10 | 125.4 |
| C9-C10-C11 | 122.6 |